Conformers, computed (gas phase, atoms numbered as in the SMILES, hydrogens last, ±0.1 kcal/mol)

C=CCC[C@@](N)(O)Br

conformer: shape | relative energy (kcal/mol)
- 1: C1-C2-C3-C4 123°; C2-C3-C4-C5 -66°; C3-C4-C5-N6 61°; C4-C5-N6-H16 -53°; C4-C5-O7-H18 67° | 0.00
- 2: C1-C2-C3-C4 1°; C2-C3-C4-C5 178°; C3-C4-C5-N6 -175°; C4-C5-N6-H16 -56°; C4-C5-O7-H18 65° | 1.25
- 3: C1-C2-C3-C4 111°; C2-C3-C4-C5 80°; C3-C4-C5-N6 -64°; C4-C5-N6-H16 -180°; C4-C5-O7-H18 65° | 1.72
- 4: C1-C2-C3-C4 118°; C2-C3-C4-C5 -88°; C3-C4-C5-N6 -73°; C4-C5-N6-H16 174°; C4-C5-O7-H18 43° | 1.84
- 5: C1-C2-C3-C4 122°; C2-C3-C4-C5 -69°; C3-C4-C5-N6 64°; C4-C5-N6-H16 -171°; C4-C5-O7-H18 -101° | 2.25

OC(O)(CC(F)(F)F)c1ccco1

- 1: H14-O1-C2-O3 -60°; O1-C2-O3-H15 -62°; O1-C2-C4-C5 -71°; C2-C4-C5-F6 164°; O1-C2-C9-C10 3° | 0.00
- 2: H14-O1-C2-O3 68°; O1-C2-O3-H15 52°; O1-C2-C4-C5 66°; C2-C4-C5-F6 -168°; O1-C2-C9-C10 -129° | 0.90
- 3: H14-O1-C2-O3 53°; O1-C2-O3-H15 -162°; O1-C2-C4-C5 172°; C2-C4-C5-F6 51°; O1-C2-C9-C10 -26° | 1.27
- 4: H14-O1-C2-O3 -58°; O1-C2-O3-H15 -60°; O1-C2-C4-C5 174°; C2-C4-C5-F6 177°; O1-C2-C9-C10 126° | 2.09
- 5: H14-O1-C2-O3 -69°; O1-C2-O3-H15 -56°; O1-C2-C4-C5 155°; C2-C4-C5-F6 51°; O1-C2-C9-C10 125° | 2.25

CN[C@@H]1C[C@@H](NC(=O)N[C@@H]2C[C@@H]3C[C@H]3CCO2)CCN1

- 1: C1-N2-C3-C4 60°; C4-C5-N6-C7 -164°; C5-N6-C7-O8 10°; N6-C7-N9-C10 -168°; C7-N9-C10-C11 -84°; N2 on C3 equatorial; N6 on C5 axial | 0.00
- 2: C1-N2-C3-C4 -172°; C4-C5-N6-C7 -159°; C5-N6-C7-O8 12°; N6-C7-N9-C10 -167°; C7-N9-C10-C11 -66°; N2 on C3 axial; N6 on C5 equatorial | 0.69
- 3: C1-N2-C3-C4 62°; C4-C5-N6-C7 -168°; C5-N6-C7-O8 10°; N6-C7-N9-C10 -17°; C7-N9-C10-C11 -163°; hydrogen bond N6-H···O17 2.11 Å | 1.10
- 4: C1-N2-C3-C4 -166°; C4-C5-N6-C7 -74°; C5-N6-C7-O8 9°; N6-C7-N9-C10 -164°; C7-N9-C10-C11 -161° | 2.90
- 5: C1-N2-C3-C4 -63°; C4-C5-N6-C7 -166°; C5-N6-C7-O8 12°; N6-C7-N9-C10 -168°; C7-N9-C10-C11 -83° | 3.19

C#Cc1cc(CN)cc(C(F)(F)F)n1

- 1: C4-C5-C6-N7 -24°; C5-C6-N7-H19 170°; C8-C9-C10-F11 -120° | 0.00
- 2: C4-C5-C6-N7 154°; C5-C6-N7-H19 169°; C8-C9-C10-F11 -119° | 0.05
- 3: C4-C5-C6-N7 89°; C5-C6-N7-H19 58°; C8-C9-C10-F11 -119° | 0.74